Calculated bond lengths and angles (gas phase, atoms numbered as in the SMILES, hydrogens last):

O=C[C@@]12CCC[C@H](C(=O)N[C@@H]3CCCCN3)[C@@]1(O)NCO2

{"bond": "O1=C2", "length_angstrom": 1.204}
{"bond": "C2-C3", "length_angstrom": 1.534}
{"bond": "C3-C4", "length_angstrom": 1.517}
{"bond": "C4-C5", "length_angstrom": 1.539}
{"bond": "C5-C6", "length_angstrom": 1.535}
{"bond": "C6-C7", "length_angstrom": 1.544}
{"bond": "C7-C8", "length_angstrom": 1.516}
{"bond": "C8=O9", "length_angstrom": 1.231}
{"bond": "C8-N10", "length_angstrom": 1.347}
{"bond": "N10-C11", "length_angstrom": 1.454}
{"bond": "C11-C12", "length_angstrom": 1.523}
{"bond": "C12-C13", "length_angstrom": 1.527}
{"bond": "C13-C14", "length_angstrom": 1.526}
{"bond": "C14-C15", "length_angstrom": 1.526}
{"bond": "C15-N16", "length_angstrom": 1.466}
{"bond": "C7-C17", "length_angstrom": 1.527}
{"bond": "C17-O18", "length_angstrom": 1.415}
{"bond": "C17-N19", "length_angstrom": 1.446}
{"bond": "N19-C20", "length_angstrom": 1.484}
{"bond": "C20-O21", "length_angstrom": 1.427}
{"bond": "C17-C3", "length_angstrom": 1.532}
{"bond": "O21-C3", "length_angstrom": 1.405}
{"bond": "N16-C11", "length_angstrom": 1.456}

{"angle": "O1-C2-C3", "value_degrees": 122.8}
{"angle": "C2-C3-C4", "value_degrees": 110.3}
{"angle": "C2-C3-C17", "value_degrees": 111.7}
{"angle": "C2-C3-O21", "value_degrees": 108.5}
{"angle": "C4-C3-C17", "value_degrees": 109.9}
{"angle": "C4-C3-O21", "value_degrees": 114.9}
{"angle": "C17-C3-O21", "value_degrees": 101.1}
{"angle": "C3-C4-C5", "value_degrees": 109.1}
{"angle": "C4-C5-C6", "value_degrees": 114.4}
{"angle": "C5-C6-C7", "value_degrees": 113.3}
{"angle": "C6-C7-C8", "value_degrees": 110.2}
{"angle": "C6-C7-C17", "value_degrees": 107.2}
{"angle": "C8-C7-C17", "value_degrees": 111.4}
{"angle": "C7-C8-O9", "value_degrees": 122.0}

C[Si](C)(C)[C@@H]1C(=O)OC[C@H]1[N+](=O)[O-]

{"bond": "C1-Si2", "length_angstrom": 1.865}
{"bond": "Si2-C3", "length_angstrom": 1.866}
{"bond": "Si2-C4", "length_angstrom": 1.855}
{"bond": "Si2-C5", "length_angstrom": 1.912}
{"bond": "C5-C6", "length_angstrom": 1.507}
{"bond": "C6=O7", "length_angstrom": 1.194}
{"bond": "C6-O8", "length_angstrom": 1.365}
{"bond": "O8-C9", "length_angstrom": 1.424}
{"bond": "C9-C10", "length_angstrom": 1.531}
{"bond": "C10-N11", "length_angstrom": 1.514}
{"bond": "N11=O12", "length_angstrom": 1.218}
{"bond": "N11-O13", "length_angstrom": 1.221}
{"bond": "C10-C5", "length_angstrom": 1.509}

{"angle": "C1-Si2-C3", "value_degrees": 110.7}
{"angle": "C1-Si2-C4", "value_degrees": 111.5}
{"angle": "C1-Si2-C5", "value_degrees": 107.2}
{"angle": "C3-Si2-C4", "value_degrees": 111.4}
{"angle": "C3-Si2-C5", "value_degrees": 108.6}
{"angle": "C4-Si2-C5", "value_degrees": 107.2}
{"angle": "Si2-C5-C6", "value_degrees": 109.9}
{"angle": "Si2-C5-C10", "value_degrees": 114.8}
{"angle": "C6-C5-C10", "value_degrees": 103.9}
{"angle": "C5-C6-O7", "value_degrees": 128.4}
{"angle": "C5-C6-O8", "value_degrees": 109.7}
{"angle": "O7-C6-O8", "value_degrees": 121.9}
{"angle": "C6-O8-C9", "value_degrees": 110.8}
{"angle": "O8-C9-C10", "value_degrees": 106.1}

C[S@@](=O)[C@H]1CC[C@@H](C(F)F)C1

{"bond": "C1-S2", "length_angstrom": 1.795}
{"bond": "S2=O3", "length_angstrom": 1.488}
{"bond": "S2-C4", "length_angstrom": 1.824}
{"bond": "C4-C5", "length_angstrom": 1.531}
{"bond": "C5-C6", "length_angstrom": 1.527}
{"bond": "C6-C7", "length_angstrom": 1.536}
{"bond": "C7-C8", "length_angstrom": 1.503}
{"bond": "C8-F9", "length_angstrom": 1.363}
{"bond": "C8-F10", "length_angstrom": 1.365}
{"bond": "C7-C11", "length_angstrom": 1.547}
{"bond": "C11-C4", "length_angstrom": 1.535}

{"angle": "C1-S2-O3", "value_degrees": 106.1}
{"angle": "C1-S2-C4", "value_degrees": 97.3}
{"angle": "O3-S2-C4", "value_degrees": 107.2}
{"angle": "S2-C4-C5", "value_degrees": 109.2}
{"angle": "S2-C4-C11", "value_degrees": 111.2}
{"angle": "C5-C4-C11", "value_degrees": 105.0}
{"angle": "C4-C5-C6", "value_degrees": 103.9}
{"angle": "C5-C6-C7", "value_degrees": 104.2}
{"angle": "C6-C7-C8", "value_degrees": 111.6}
{"angle": "C6-C7-C11", "value_degrees": 106.4}
{"angle": "C8-C7-C11", "value_degrees": 111.5}
{"angle": "C7-C8-F9", "value_degrees": 109.9}
{"angle": "C7-C8-F10", "value_degrees": 110.0}
{"angle": "F9-C8-F10", "value_degrees": 106.6}